# Binding of pairs of molecules (computed, isolated molecules, best geometry found, against the relaxed molecules far apart, ±0.4 kJ/mol)

{"pair": "O (water) with c1ccoc1 (furan)", "energy_gained_on_contact_kj_per_mol": 15.4, "closest_contact": "H···O 2.10 Å"}
{"pair": "O[C@@H](Cl)CCl with CSC (dimethyl sulfide)", "energy_gained_on_contact_kj_per_mol": 21.4, "closest_contact": "H···H 2.68 Å"}
{"pair": "CC#CO with CC#N (acetonitrile)", "energy_gained_on_contact_kj_per_mol": 34.7, "closest_contact": "H···N 1.86 Å"}